## Computed reaction enthalpies from bond strengths (gas phase, 298.15 K, bond dissociation enthalpies in kJ/mol, ±2 kJ/mol)

C#Cc1cc(C(C)(C)C)no1 + hydrogen peroxide (OO) -> CC(C)(C)c1cc(O)on1 + hydroxyacetylene (C#CO); broken C-C in C#Cc1cc(C(C)(C)C)no1 601.8, O-O in hydrogen peroxide (OO) 209.5; formed C-O in CC(C)(C)c1cc(O)on1 491.5, C-O in hydroxyacetylene (C#CO) 512.3; ΔH 811.3 - 1003.8 = -192.5 kJ/mol

C=CC(C)CCCC + methane (C) -> C=CC(CC)CCCC + hydrogen ([H][H]); broken C-H in C=CC(C)CCCC 426.3, C-H in methane (C) 438.0; formed C-C in C=CC(CC)CCCC 376.1, H-H in hydrogen ([H][H]) 435.4; ΔH 864.3 - 811.5 = 52.8 kJ/mol

C=CCCC(O)=CN(C)C + bromine (BrBr) -> CN(C)C=C(O)CBr + C=CCBr; broken C-C in C=CCCC(O)=CN(C)C 264.4, Br-Br in bromine (BrBr) 192.5; formed C-Br in CN(C)C=C(O)CBr 240.3, C-Br in C=CCBr 234.9; ΔH 456.9 - 475.2 = -18.3 kJ/mol

C=C(C)CP(C)(C)=O + hydrogen sulfide (S) -> methanethiol (CS) + C=CCP(C)(C)=O; broken C-C in C=C(C)CP(C)(C)=O 418.5, S-H in hydrogen sulfide (S) 380.5; formed C-S in methanethiol (CS) 311.1, C-H in C=CCP(C)(C)=O 451.3; ΔH 799.0 - 762.4 = 36.6 kJ/mol